# Bond dissociation enthalpy by substituent, computed (isolated molecules, 298.15 K, ±0.5 kcal/mol)

substituent,molecule,product,bond dissociation enthalpy (kcal/mol)
amino,Cc1cscc1N,Cc1cs[c]c1N + [H],118.3
acetamido,CC(=O)Nc1cscc1C,CC(=O)Nc1[c]scc1C + [H],118.4
mercapto,Cc1cscc1S,Cc1cs[c]c1S + [H],118.1
ethyl,CCc1cscc1C,CCc1[c]scc1C + [H],117.4
acetoxy,CC(=O)Oc1cscc1C,CC(=O)Oc1[c]scc1C + [H],117.9
hydroxymethyl,Cc1cscc1CO,Cc1cs[c]c1CO + [H],117.5
isopropyl,Cc1cscc1C(C)C,Cc1cs[c]c1C(C)C + [H],117.0
benzyl,Cc1cscc1Cc1ccccc1,Cc1cs[c]c1Cc1ccccc1 + [H],117.5
H,Cc1ccsc1,Cc1c[c]sc1 + [H],117.5
cyclopropyl,Cc1cscc1C1CC1,Cc1cs[c]c1C1CC1 + [H],117.5
methylthio,CSc1cscc1C,CSc1[c]scc1C + [H],118.3
bromo,Cc1cscc1Br,Cc1cs[c]c1Br + [H],119.2
methoxycarbonyl,COC(=O)c1cscc1C,COC(=O)c1[c]scc1C + [H],118.5
methylsulfonyl,Cc1cscc1S(C)(=O)=O,Cc1cs[c]c1S(C)(=O)=O + [H],119.9
nitro,Cc1cscc1[N+](=O)[O-],Cc1cs[c]c1[N+](=O)[O-] + [H],120.3
cyano,Cc1cscc1C#N,Cc1cs[c]c1C#N + [H],119.2
methyl,Cc1cscc1C,Cc1[c]scc1C + [H],117.5
methoxy,COc1cscc1C,COc1[c]scc1C + [H],118.4
aminomethyl,Cc1cscc1CN,Cc1cs[c]c1CN + [H],117.4
phenyl,Cc1cscc1-c1ccccc1,Cc1cs[c]c1-c1ccccc1 + [H],117.8
carboxy,Cc1cscc1C(=O)O,Cc1cs[c]c1C(=O)O + [H],118.7
ethynyl,C#Cc1cscc1C,C#Cc1[c]scc1C + [H],118.6
formyl,Cc1cscc1C=O,Cc1cs[c]c1C=O + [H],118.1
tert-butyl,Cc1cscc1C(C)(C)C,Cc1cs[c]c1C(C)(C)C + [H],116.3
vinyl,C=Cc1cscc1C,C=Cc1[c]scc1C + [H],117.1
carbamoyl,Cc1cscc1C(N)=O,Cc1cs[c]c1C(N)=O + [H],116.5
chloro,Cc1cscc1Cl,Cc1cs[c]c1Cl + [H],119.4
fluoro,Cc1cscc1F,Cc1cs[c]c1F + [H],120.0
acetyl,CC(=O)c1cscc1C,CC(=O)c1[c]scc1C + [H],116.9
trifluoromethyl,Cc1cscc1C(F)(F)F,Cc1cs[c]c1C(F)(F)F + [H],119.1
hydroxy,Cc1cscc1O,Cc1cs[c]c1O + [H],118.6
dimethylamino,Cc1cscc1N(C)C,Cc1cs[c]c1N(C)C + [H],117.5

substituent,molecule,product,bond dissociation enthalpy (kcal/mol)
methylsulfonyl,CS(=O)(=O)c1cccc(S(=O)(=O)NC[N+](=O)[O-])c1,CS(=O)(=O)c1[c]ccc(S(=O)(=O)NC[N+](=O)[O-])c1 + [H],114.2
tert-butyl,CC(C)(C)c1cccc(S(=O)(=O)NC[N+](=O)[O-])c1,CC(C)(C)c1[c]ccc(S(=O)(=O)NC[N+](=O)[O-])c1 + [H],111.9
acetoxy,CC(=O)Oc1cccc(S(=O)(=O)NC[N+](=O)[O-])c1,CC(=O)Oc1[c]ccc(S(=O)(=O)NC[N+](=O)[O-])c1 + [H],114.0
carbamoyl,NC(=O)c1cccc(S(=O)(=O)NC[N+](=O)[O-])c1,NC(=O)c1[c]ccc(S(=O)(=O)NC[N+](=O)[O-])c1 + [H],113.6
methoxy,COc1cccc(S(=O)(=O)NC[N+](=O)[O-])c1,COc1[c]ccc(S(=O)(=O)NC[N+](=O)[O-])c1 + [H],114.1
amino,Nc1cccc(S(=O)(=O)NC[N+](=O)[O-])c1,Nc1[c]ccc(S(=O)(=O)NC[N+](=O)[O-])c1 + [H],113.7
hydroxymethyl,O=[N+]([O-])CNS(=O)(=O)c1cccc(CO)c1,O=[N+]([O-])CNS(=O)(=O)c1cc[c]c(CO)c1 + [H],113.7
cyclopropyl,O=[N+]([O-])CNS(=O)(=O)c1cccc(C2CC2)c1,O=[N+]([O-])CNS(=O)(=O)c1cc[c]c(C2CC2)c1 + [H],113.5
trifluoromethyl,O=[N+]([O-])CNS(=O)(=O)c1cccc(C(F)(F)F)c1,O=[N+]([O-])CNS(=O)(=O)c1cc[c]c(C(F)(F)F)c1 + [H],114.7
dimethylamino,CN(C)c1cccc(S(=O)(=O)NC[N+](=O)[O-])c1,CN(C)c1[c]ccc(S(=O)(=O)NC[N+](=O)[O-])c1 + [H],111.8
aminomethyl,NCc1cccc(S(=O)(=O)NC[N+](=O)[O-])c1,NCc1[c]ccc(S(=O)(=O)NC[N+](=O)[O-])c1 + [H],113.0
cyano,N#Cc1cccc(S(=O)(=O)NC[N+](=O)[O-])c1,N#Cc1[c]ccc(S(=O)(=O)NC[N+](=O)[O-])c1 + [H],115.1
vinyl,C=Cc1cccc(S(=O)(=O)NC[N+](=O)[O-])c1,C=Cc1[c]ccc(S(=O)(=O)NC[N+](=O)[O-])c1 + [H],113.5
carboxy,O=C(O)c1cccc(S(=O)(=O)NC[N+](=O)[O-])c1,O=C(O)c1[c]ccc(S(=O)(=O)NC[N+](=O)[O-])c1 + [H],114.7
methylthio,CSc1cccc(S(=O)(=O)NC[N+](=O)[O-])c1,CSc1[c]ccc(S(=O)(=O)NC[N+](=O)[O-])c1 + [H],113.8
fluoro,O=[N+]([O-])CNS(=O)(=O)c1cccc(F)c1,O=[N+]([O-])CNS(=O)(=O)c1cc[c]c(F)c1 + [H],115.8
nitro,O=[N+]([O-])CNS(=O)(=O)c1cccc([N+](=O)[O-])c1,O=[N+]([O-])CNS(=O)(=O)c1cc[c]c([N+](=O)[O-])c1 + [H],116.2
chloro,O=[N+]([O-])CNS(=O)(=O)c1cccc(Cl)c1,O=[N+]([O-])CNS(=O)(=O)c1cc[c]c(Cl)c1 + [H],115.0
methoxycarbonyl,COC(=O)c1cccc(S(=O)(=O)NC[N+](=O)[O-])c1,COC(=O)c1[c]ccc(S(=O)(=O)NC[N+](=O)[O-])c1 + [H],114.6
mercapto,O=[N+]([O-])CNS(=O)(=O)c1cccc(S)c1,O=[N+]([O-])CNS(=O)(=O)c1cc[c]c(S)c1 + [H],113.4
methyl,Cc1cccc(S(=O)(=O)NC[N+](=O)[O-])c1,Cc1[c]ccc(S(=O)(=O)NC[N+](=O)[O-])c1 + [H],113.1
isopropyl,CC(C)c1cccc(S(=O)(=O)NC[N+](=O)[O-])c1,CC(C)c1[c]ccc(S(=O)(=O)NC[N+](=O)[O-])c1 + [H],112.5
acetamido,CC(=O)Nc1cccc(S(=O)(=O)NC[N+](=O)[O-])c1,CC(=O)Nc1[c]ccc(S(=O)(=O)NC[N+](=O)[O-])c1 + [H],113.4
bromo,O=[N+]([O-])CNS(=O)(=O)c1cccc(Br)c1,O=[N+]([O-])CNS(=O)(=O)c1cc[c]c(Br)c1 + [H],114.6
hydroxy,O=[N+]([O-])CNS(=O)(=O)c1cccc(O)c1,O=[N+]([O-])CNS(=O)(=O)c1cc[c]c(O)c1 + [H],114.1
ethynyl,C#Cc1cccc(S(=O)(=O)NC[N+](=O)[O-])c1,C#Cc1[c]ccc(S(=O)(=O)NC[N+](=O)[O-])c1 + [H],114.5
ethyl,CCc1cccc(S(=O)(=O)NC[N+](=O)[O-])c1,CCc1[c]ccc(S(=O)(=O)NC[N+](=O)[O-])c1 + [H],113.0
formyl,O=Cc1cccc(S(=O)(=O)NC[N+](=O)[O-])c1,O=Cc1[c]ccc(S(=O)(=O)NC[N+](=O)[O-])c1 + [H],114.2
H,O=[N+]([O-])CNS(=O)(=O)c1ccccc1,O=[N+]([O-])CNS(=O)(=O)c1cc[c]cc1 + [H],113.3
acetyl,CC(=O)c1cccc(S(=O)(=O)NC[N+](=O)[O-])c1,CC(=O)c1[c]ccc(S(=O)(=O)NC[N+](=O)[O-])c1 + [H],112.8

substituent	molecule	product	bond dissociation enthalpy (kcal/mol)
ethyl	CCc1ccnc(C(C)C)c1	CCc1[c]c(C(C)C)ncc1 + [H]	112.7
carbamoyl	CC(C)c1cc(C(N)=O)ccn1	CC(C)c1[c]c(C(N)=O)ccn1 + [H]	111.0
acetoxy	CC(=O)Oc1ccnc(C(C)C)c1	CC(=O)Oc1[c]c(C(C)C)ncc1 + [H]	113.1
methylsulfonyl	CC(C)c1cc(S(C)(=O)=O)ccn1	CC(C)c1[c]c(S(C)(=O)=O)ccn1 + [H]	114.3
methoxycarbonyl	COC(=O)c1ccnc(C(C)C)c1	COC(=O)c1[c]c(C(C)C)ncc1 + [H]	113.9
methoxy	COc1ccnc(C(C)C)c1	COc1[c]c(C(C)C)ncc1 + [H]	112.7
dimethylamino	CC(C)c1cc(N(C)C)ccn1	CC(C)c1[c]c(N(C)C)ccn1 + [H]	111.5
isopropyl	CC(C)c1ccnc(C(C)C)c1	CC(C)c1[c]c(C(C)C)ncc1 + [H]	112.1
ethynyl	C#Cc1ccnc(C(C)C)c1	C#Cc1[c]c(C(C)C)ncc1 + [H]	114.0
methyl	Cc1ccnc(C(C)C)c1	Cc1[c]c(C(C)C)ncc1 + [H]	112.7
mercapto	CC(C)c1cc(S)ccn1	CC(C)c1[c]c(S)ccn1 + [H]	112.9
acetamido	CC(=O)Nc1ccnc(C(C)C)c1	CC(=O)Nc1[c]c(C(C)C)ncc1 + [H]	112.9
trifluoromethyl	CC(C)c1cc(C(F)(F)F)ccn1	CC(C)c1[c]c(C(F)(F)F)ccn1 + [H]	114.2
hydroxy	CC(C)c1cc(O)ccn1	CC(C)c1[c]c(O)ccn1 + [H]	113.4
tert-butyl	CC(C)c1cc(C(C)(C)C)ccn1	CC(C)c1[c]c(C(C)(C)C)ccn1 + [H]	111.6
phenyl	CC(C)c1cc(-c2ccccc2)ccn1	CC(C)c1[c]c(-c2ccccc2)ccn1 + [H]	112.6
cyclopropyl	CC(C)c1cc(C2CC2)ccn1	CC(C)c1[c]c(C2CC2)ccn1 + [H]	112.2
methylthio	CSc1ccnc(C(C)C)c1	CSc1[c]c(C(C)C)ncc1 + [H]	112.3
fluoro	CC(C)c1cc(F)ccn1	CC(C)c1[c]c(F)ccn1 + [H]	115.3
chloro	CC(C)c1cc(Cl)ccn1	CC(C)c1[c]c(Cl)ccn1 + [H]	114.5
acetyl	CC(=O)c1ccnc(C(C)C)c1	CC(=O)c1[c]c(C(C)C)ncc1 + [H]	112.0
cyano	CC(C)c1cc(C#N)ccn1	CC(C)c1[c]c(C#N)ccn1 + [H]	114.5
amino	CC(C)c1cc(N)ccn1	CC(C)c1[c]c(N)ccn1 + [H]	113.3
aminomethyl	CC(C)c1cc(CN)ccn1	CC(C)c1[c]c(CN)ccn1 + [H]	112.6
nitro	CC(C)c1cc([N+](=O)[O-])ccn1	CC(C)c1[c]c([N+](=O)[O-])ccn1 + [H]	115.7
H	2-isopropylpyridine, CC(C)c1ccccn1	CC(C)c1[c]cccn1 + [H]	112.7
hydroxymethyl	CC(C)c1cc(CO)ccn1	CC(C)c1[c]c(CO)ccn1 + [H]	112.9
bromo	CC(C)c1cc(Br)ccn1	CC(C)c1[c]c(Br)ccn1 + [H]	114.1
carboxy	CC(C)c1cc(C(=O)O)ccn1	CC(C)c1[c]c(C(=O)O)ccn1 + [H]	114.0
benzyl	CC(C)c1cc(Cc2ccccc2)ccn1	CC(C)c1[c]c(Cc2ccccc2)ccn1 + [H]	112.8
vinyl	C=Cc1ccnc(C(C)C)c1	C=Cc1[c]c(C(C)C)ncc1 + [H]	112.3
formyl	CC(C)c1cc(C=O)ccn1	CC(C)c1[c]c(C=O)ccn1 + [H]	115.0